**Bond strengths of COc1ccc(C=CN)cc1 (calculated, isolated molecules, 298.15 K, ±2 kJ/mol)**

{"bond": "C-O", "radicals_formed": "methyl radical ([CH3]) + NC=Cc1ccc([O])cc1", "bond_dissociation_enthalpy_kj_per_mol": 245.2}
{"bond": "C-O", "radicals_formed": "methoxy radical (C[O]) + NC=Cc1cc[c]cc1", "bond_dissociation_enthalpy_kj_per_mol": 425.3}
{"bond": "C-C", "radicals_formed": "COc1cc[c]cc1 + [CH]=CN", "bond_dissociation_enthalpy_kj_per_mol": 496.7}
{"bond": "C-N", "radicals_formed": "[CH]=Cc1ccc(OC)cc1 + amino radical ([NH2])", "bond_dissociation_enthalpy_kj_per_mol": 426.8}
{"bond": "C-H", "radicals_formed": "[CH2]Oc1ccc(C=CN)cc1 + hydrogen atom ([H])", "bond_dissociation_enthalpy_kj_per_mol": 407.5}
{"bond": "C-H", "radicals_formed": "COc1[c]cc(C=CN)cc1 + hydrogen atom ([H])", "bond_dissociation_enthalpy_kj_per_mol": 469.4}
{"bond": "C-H", "radicals_formed": "COc1c[c]c(C=CN)cc1 + hydrogen atom ([H])", "bond_dissociation_enthalpy_kj_per_mol": 459.3}
{"bond": "C-H", "radicals_formed": "COc1ccc([C]=CN)cc1 + hydrogen atom ([H])", "bond_dissociation_enthalpy_kj_per_mol": 442.8}
{"bond": "C-H", "radicals_formed": "COc1ccc(C=[C]N)cc1 + hydrogen atom ([H])", "bond_dissociation_enthalpy_kj_per_mol": 445.8}
{"bond": "N-H", "radicals_formed": "COc1ccc(C=C[NH])cc1 + hydrogen atom ([H])", "bond_dissociation_enthalpy_kj_per_mol": 343.1}